**Enthalpies of isomers, calculated (isolated molecules, 298.15 K, ±0.2 kcal/mol)**

**C8H14N2O**

isomer: enthalpy above the lowest of these (kcal/mol)
CC(C)[C@@](N)(C#N)C[C@H]1CO1: 0.0
CC(C)[C@@](N)(C#N)C[C@@H]1CO1: 1.0

**C10H14BN7O2**

N#Cc1nnc(/C=N/[C@@H]2N[C@@H]3N[C@@H](B(O)O)CC[C@@H]32)[nH]1: 0.0
N#Cc1nnc(/C=N/[C@@H]2N[C@@H]3N[C@H](B(O)O)CC[C@H]32)[nH]1: 6.2

**C14H29NO3Si**

CO[C@@]1(O[C@@H]2CCCCO2)CNCC[C@H]1[Si](C)(C)C: 0.0
CO[C@@]1(O[C@H]2CCCCO2)CNCC[C@H]1[Si](C)(C)C: 2.5
CO[C@@]1(O[C@H]2CCCCO2)CNCC[C@@H]1[Si](C)(C)C: 3.3
CO[C@@]1(O[C@@H]2CCCCO2)CNCC[C@@H]1[Si](C)(C)C: 3.7

**C7H10O2S**

C=CCS/C=C\CC(=O)O: 0.0
C=CCS/C=C/CC(=O)O: 1.1